One bond to hydrogen stretched or pressed: calculated positions (Å) and forces (eV/Å, ±0.009); atoms in the order of the SMILES, hydrogens last

molecule,bond,relaxed length (Å),length (Å),"force on H, away from its neighbour (eV/Å)",energy above the relaxed shape (eV)
C=C[C@H](O)C[C@H](C=C)[N+](=O)[O-],C1–H13,1.082,1.406,-4.738,1.035
N#CC/C=C(/O)COc1ccccc1,C14–H25,1.078,1.186,-2.866,0.171
COC[C@@H]1CC[C@H](C(F)(F)F)CC1,C5–H20,1.094,1.312,-3.785,0.509

C=C[C@H](O)C[C@H](C=C)[N+](=O)[O-]

Positions:
C1 -1.237 -0.694 -3.293
C2 -1.488 -0.749 -1.987
C3 -0.421 -0.856 -0.944
O4 -0.625 -2.000 -0.118
C5 -0.434 0.342 -0.012
C6 0.633 0.264 1.071
C7 0.618 1.457 1.974
C8 0.444 1.360 3.289
N9 1.991 0.205 0.407
O10 2.739 -0.703 0.727
O11 2.252 1.082 -0.404
H12 -2.032 -0.612 -4.019
H13 0.082 -0.727 -3.779
H14 -2.508 -0.725 -1.617
H15 0.554 -0.920 -1.442
H16 -0.604 -2.778 -0.679
H17 -0.299 1.257 -0.587
H18 -1.401 0.390 0.490
H19 0.561 -0.662 1.630
H20 0.743 2.419 1.494
H21 0.324 0.400 3.772
H22 0.413 2.241 3.914

Forces:
C1 3.819 -0.119 -1.275
C2 0.462 -0.010 -0.147
C3 0.043 -0.038 0.060
O4 -0.016 0.016 -0.004
C5 0.003 0.025 0.032
C6 -0.019 0.014 -0.007
C7 -0.001 -0.026 0.004
C8 -0.002 0.022 0.009
N9 0.020 0.024 -0.018
O10 -0.004 -0.014 0.002
O11 -0.008 -0.011 0.006
H12 0.213 0.004 -0.205
H13 -4.439 0.117 1.653
H14 -0.031 0.007 -0.078
H15 -0.044 0.005 -0.023
H16 0.006 -0.004 -0.001
H17 -0.001 0.001 -0.010
H18 -0.005 0.001 0.009
H19 0.000 -0.014 0.011
H20 0.003 0.024 -0.010
H21 0.001 -0.016 0.000
H22 -0.003 -0.008 -0.007

N#CC/C=C(/O)COc1ccccc1

Positions:
N1 1.322 -2.970 -1.393
C2 1.114 -3.018 -0.256
C3 0.829 -3.015 1.184
C4 -0.460 -2.303 1.505
C5 -0.551 -0.985 1.690
O6 -1.743 -0.422 2.004
C7 0.603 -0.012 1.649
O8 0.165 1.276 1.251
C9 -0.032 1.496 -0.096
C10 -0.354 2.808 -0.438
C11 -0.573 3.133 -1.767
C12 -0.467 2.160 -2.759
C13 -0.147 0.858 -2.404
C14 0.069 0.512 -1.070
H15 0.778 -4.050 1.521
H16 1.685 -2.569 1.691
H17 -1.362 -2.894 1.572
H18 -1.641 0.534 1.923
H19 1.407 -0.366 1.006
H20 0.994 0.130 2.657
H21 -0.421 3.550 0.343
H22 -0.822 4.152 -2.030
H23 -0.634 2.417 -3.794
H24 -0.062 0.090 -3.159
H25 0.323 -0.616 -0.805

Forces:
N1 -0.010 -0.011 0.050
C2 0.023 -0.025 -0.063
C3 0.007 -0.003 0.037
C4 0.000 0.025 0.018
C5 -0.005 -0.024 0.015
O6 -0.005 -0.015 -0.012
C7 0.019 0.007 0.034
O8 0.006 -0.012 0.007
C9 0.020 -0.074 0.071
C10 -0.001 -0.036 -0.069
C11 0.000 0.025 0.013
C12 -0.004 0.021 0.025
C13 0.023 -0.098 -0.004
C14 0.565 -2.512 0.556
H15 0.000 0.012 -0.009
H16 -0.015 -0.001 -0.007
H17 0.001 -0.004 -0.003
H18 0.003 0.011 -0.001
H19 0.003 0.004 0.001
H20 -0.009 0.002 -0.009
H21 -0.002 0.017 0.026
H22 0.006 -0.019 0.002
H23 0.000 -0.006 -0.003
H24 -0.003 0.001 -0.002
H25 -0.623 2.716 -0.672

COC[C@@H]1CC[C@H](C(F)(F)F)CC1

Positions:
C1 0.687 3.711 -0.407
O2 -0.315 2.732 -0.272
C3 0.062 1.519 -0.885
C4 -1.065 0.514 -0.717
C5 -1.368 0.221 0.752
C6 -0.258 -0.579 1.428
C7 0.010 -1.876 0.666
C8 1.098 -2.681 1.332
F9 2.268 -2.025 1.361
F10 1.318 -3.843 0.701
F11 0.789 -2.982 2.601
C12 0.351 -1.601 -0.797
C13 -0.758 -0.787 -1.461
H14 0.325 4.616 0.072
H15 1.616 3.395 0.075
H16 0.895 3.921 -1.462
H17 0.997 1.158 -0.440
H18 0.252 1.683 -1.954
H19 -1.950 0.971 -1.166
H20 -2.484 -0.466 0.817
H21 -1.533 1.155 1.287
H22 -0.535 -0.802 2.458
H23 0.661 0.009 1.468
H24 -0.884 -2.506 0.712
H25 1.300 -1.063 -0.846
H26 0.491 -2.541 -1.330
H27 -1.668 -1.391 -1.487
H28 -0.490 -0.576 -2.498

Forces:
C1 -0.026 0.038 -0.038
O2 -0.006 -0.005 0.007
C3 0.009 0.008 0.051
C4 -0.204 -0.157 -0.019
C5 -2.622 -1.685 0.153
C6 -0.245 -0.150 -0.004
C7 0.006 -0.026 0.021
C8 -0.026 0.022 0.007
F9 0.012 -0.006 0.003
F10 0.002 -0.003 -0.009
F11 0.010 0.002 -0.001
C12 0.015 0.024 -0.013
C13 0.007 0.000 -0.003
H14 0.005 -0.003 0.004
H15 0.029 -0.016 0.016
H16 -0.004 -0.005 0.023
H17 0.008 0.004 -0.004
H18 -0.009 -0.012 -0.003
H19 0.011 -0.004 0.009
H20 3.215 1.990 -0.181
H21 -0.186 -0.100 0.013
H22 0.009 0.011 -0.014
H23 -0.009 0.051 -0.029
H24 0.003 0.029 0.004
H25 -0.017 -0.014 -0.002
H26 0.004 -0.003 -0.002
H27 0.000 0.013 0.000
H28 0.008 0.002 0.009